## Acidities of CC(=O)SCC(N)=O (computed, isolated molecules, 298.15 K, from a machine-learned potential, ±0.5 kcal/mol)

| ion formed | atom | deprotonation enthalpy (kcal/mol) |
| --- | --- | --- |
| [CH2-]C(=O)SCC(N)=O | C | 348.8 |
| CC(=O)SCC([NH-])=O | N | 354.0 |
| CC(=O)S[CH-]C(N)=O | C | 359.3 |